# Computed torsional profiles (gas phase, the rest relaxed at each angle, atoms numbered as in the SMILES, hydrogens last, from a machine-learned potential, ±0.1 kcal/mol)

## c1ccc(C2=NCCO2)cc1

C3-C4-C5-N6 angle (degrees)	torsional energy (kcal/mol)
0	0.0
30	1.0
60	3.8
90	5.7
120	3.7
150	1.0
180	0.0
210	1.0
240	3.7
270	5.7
300	3.8
330	1.0

## N#Cc1ccc(/C=C/[N+](=O)[O-])cc1

C7-C8-N9-O10 angle (degrees)	torsional energy (kcal/mol)
0	0.0
30	1.1
60	3.9
90	6.0
120	3.9
150	1.0
180	0.0
210	1.0
240	3.9
270	6.0
300	3.9
330	1.1

## C[Si](C)(C)c1cc(=O)cco1

C1-Si2-C5-C6 angle (degrees)	torsional energy (kcal/mol)
0	0.0
30	0.6
60	1.2
90	0.6
120	0.0
150	0.6
180	1.2
210	0.6
240	0.0
270	0.6
300	1.2
330	0.6